Relaxed molecules: computed positions (Å); atoms in no particular order

atom x y z
H1 -1.652 0.490 -0.720
H2 -0.100 2.997 -0.097
C3 2.004 -2.936 0.595
C4 0.240 0.403 0.282
C5 1.684 -1.464 0.713
O6 2.444 -0.701 1.291
H7 -0.705 -1.631 -1.444
C8 -0.508 -1.867 -0.397
C9 -0.696 1.018 -0.736
H10 1.197 0.920 0.292
H11 -1.439 -1.749 0.161
C12 -0.549 0.749 1.580
H13 -0.208 -2.906 -0.332
H14 -1.206 -0.083 1.839
H15 0.579 1.869 -2.271
H16 1.962 -3.282 -0.435
O17 -1.342 2.664 -2.233
O18 -1.969 2.893 -0.899
N19 -1.364 1.957 1.263
C20 -0.976 2.334 -0.062
N21 0.528 -1.011 0.140
H22 0.130 0.917 2.414
H23 -1.204 2.695 1.931
C24 -0.443 1.516 -2.128
H25 3.004 -3.078 0.987
H26 -0.719 0.821 -2.918
H27 1.308 -3.533 1.183

Bonds of each atom but hydrogen, with their lengths:
C3: C5 1.511, H16 1.087, H25 1.083, H27 1.089
C4: C9 1.513, H10 1.088, C12 1.558, N21 1.450
C5: C3 1.511, O6 1.222, N21 1.367
O6: C5 1.222
C8: H7 1.091, H11 1.092, H13 1.083, N21 1.447
C9: H1 1.092, C4 1.513, C20 1.505, C24 1.500
C12: C4 1.558, H14 1.091, N19 1.491, H22 1.088
O17: O18 1.492, C24 1.462
O18: O17 1.492, C20 1.414
N19: C12 1.491, C20 1.431, H23 1.008
C20: H2 1.099, C9 1.505, O18 1.414, N19 1.431
N21: C4 1.450, C5 1.367, C8 1.447
C24: C9 1.500, H15 1.091, O17 1.462, H26 1.088

Double bond: C5=O6

SMILES: CC(=O)N(C)[C@@H]1CN[C@@H]2OOC[C@H]21

Atoms in the order of the SMILES: C3, C5, O6, N21, C8, C4, C12, N19, C20, O18, O17, C24, C9

atom x y z
C1 -1.950 -2.047 -4.407
C2 -0.691 1.785 0.885
H3 -0.749 -2.701 -1.308
H4 3.148 -1.241 4.731
C5 -1.200 -0.738 -2.041
C6 -1.107 1.151 -0.412
C7 -1.657 -0.010 -3.146
C8 1.037 -0.312 3.561
H9 -2.373 -0.081 -5.161
C10 -1.487 -2.779 -3.321
H11 -0.944 0.432 3.251
C12 0.361 1.032 1.661
C13 -0.211 3.210 0.673
H14 -0.221 -0.715 -0.104
C15 -1.112 -2.127 -2.151
H16 0.782 -0.811 4.486
H17 -1.698 1.782 -1.063
H18 1.924 1.439 0.246
H19 -2.237 -2.547 -5.320
N20 3.311 -1.134 3.744
C21 -0.803 -0.098 -0.780
C22 2.648 0.259 1.874
C23 1.670 0.956 1.181
H24 -1.415 -3.856 -3.383
H25 3.655 0.208 1.481
C26 2.343 -0.383 3.077
H27 0.075 3.734 1.603
C28 0.065 0.391 2.860
O29 -0.123 3.758 -0.398
H30 -1.571 1.886 1.534
C31 -2.030 -0.659 -4.315
H32 4.258 -0.850 3.558
H33 -1.700 1.069 -3.099

Bonds of each atom but hydrogen, with their lengths:
C1: C10 1.389, H19 1.080, C31 1.393
C2: C6 1.502, C12 1.509, C13 1.519, H30 1.098
C5: C7 1.400, C15 1.396, C21 1.469
C6: C2 1.502, H17 1.082, C21 1.337
C7: C5 1.400, C31 1.388, H33 1.081
C8: H16 1.082, C26 1.395, C28 1.389
C10: C1 1.389, C15 1.391, H24 1.081
C12: C2 1.509, C23 1.396, C28 1.391
C13: C2 1.519, H27 1.105, O29 1.206
C15: H3 1.083, C5 1.396, C10 1.391
N20: H4 1.006, C26 1.395, H32 1.006
C21: C5 1.469, C6 1.337, H14 1.085
C22: C23 1.387, H25 1.082, C26 1.397
C23: C12 1.396, H18 1.083, C22 1.387
C26: C8 1.395, N20 1.395, C22 1.397
C28: C8 1.389, H11 1.083, C12 1.391
O29: C13 1.206
C31: C1 1.393, C7 1.388, H9 1.080

Double bonds: C6=C21, C13=O29
Aromatic bonds: C1:C10, C1:C31, C5:C7, C5:C15, C7:C31, C8:C26, C8:C28, C10:C15, C12:C23, C12:C28, C22:C23, C22:C26

C2 [C@@H]: H30, C13, C6 clockwise seen from C12
C6=C21 E: C2 and C5 on opposite sides

SMILES: Nc1ccc([C@@H](C=O)/C=C/c2ccccc2)cc1

Atoms in the order of the SMILES: N20, C26, C8, C28, C12, C2, C13, O29, C6, C21, C5, C7, C31, C1, C10, C15, C23, C22

atom x y z
Br1 0.998 2.487 4.871
H2 0.708 -0.271 -2.082
N3 0.598 1.943 2.250
C4 -0.766 0.760 -0.911
C5 -0.280 -0.465 -1.652
C6 0.384 -2.669 -1.273
H7 -1.708 0.554 -0.409
O8 1.441 1.336 -0.140
O9 -0.318 1.429 1.300
C10 0.279 1.200 0.084
H11 -0.969 -0.718 -2.466
H12 -0.917 1.422 3.587
O13 -0.212 -1.517 -0.719
C14 0.059 1.848 3.393
H15 -0.190 -3.038 -2.128
H16 1.407 -2.462 -1.597
H17 0.398 -3.429 -0.498
H18 -0.913 1.584 -1.610

Bonds of each atom but hydrogen, with their lengths:
Br1: C14 1.864
N3: O9 1.416, C14 1.267
C4: C5 1.512, H7 1.087, C10 1.509, H18 1.090
C5: H2 1.095, C4 1.512, H11 1.096, O13 1.408
C6: O13 1.410, H15 1.094, H16 1.093, H17 1.086
O8: C10 1.191
O9: N3 1.416, C10 1.374
C10: C4 1.509, O8 1.191, O9 1.374
O13: C5 1.408, C6 1.410
C14: Br1 1.864, N3 1.267, H12 1.082

Double bonds: N3=C14, O8=C10

N3=C14 E: O9 and Br1 on opposite sides

SMILES: COCCC(=O)O/N=C/Br

Atoms in the order of the SMILES: C6, O13, C5, C4, C10, O8, O9, N3, C14, Br1

atom x y z
H1 -1.303 -3.981 -2.432
H2 -1.462 0.609 -0.300
C3 -0.384 -3.742 -1.901
H4 2.334 2.864 0.714
H5 2.023 3.732 -0.886
C6 0.612 0.705 0.280
H7 -1.086 2.199 1.380
O8 -1.276 1.293 1.653
C9 -0.634 -2.764 -0.847
C10 0.730 1.998 -0.492
O11 1.365 0.719 1.471
H12 0.334 -3.359 -2.624
C13 -0.849 -1.974 0.039
H14 -2.134 -1.057 1.431
H15 0.378 1.953 -1.517
O16 0.291 3.177 0.210
C17 -1.101 -0.987 1.087
C18 1.683 3.038 -0.129
H19 0.782 1.082 2.149
H20 0.017 -4.663 -1.483
H21 0.997 -0.102 -0.347
H22 -0.456 -1.176 1.947
C23 -0.862 0.434 0.598

Bonds of each atom but hydrogen, with their lengths:
C3: H1 1.088, C9 1.459, H12 1.089, H20 1.088
C6: C10 1.511, O11 1.409, H21 1.092, C23 1.532
O8: H7 0.965, C23 1.422
C9: C3 1.459, C13 1.206
C10: C6 1.511, H15 1.085, O16 1.441, C18 1.457
O11: C6 1.409, H19 0.965
C13: C9 1.206, C17 1.461
O16: C10 1.441, C18 1.439
C17: C13 1.461, H14 1.091, H22 1.091, C23 1.522
C18: H4 1.079, H5 1.082, C10 1.457, O16 1.439
C23: H2 1.094, C6 1.532, O8 1.422, C17 1.522

Triple bond: C9#C13

C23 [C@@H]: H2, O8, C6 clockwise seen from C17
C6 [C@H]: H21, O11, C10 anticlockwise seen from C23

SMILES: CC#CC[C@@H](O)[C@H](O)[C@@H]1CO1

Atoms in the order of the SMILES: C3, C9, C13, C17, C23, O8, C6, O11, C10, C18, O16

atom x y z
C1 1.379 -0.324 -3.158
C2 -1.561 1.276 0.749
H3 2.507 -2.127 2.250
H4 -2.966 2.898 0.816
N5 -4.442 -0.772 4.829
H6 3.460 -0.733 0.507
C7 1.786 -0.223 -1.722
H8 -0.337 -0.481 0.981
H9 -1.133 2.887 -0.636
H10 0.565 -1.010 -3.367
H11 0.615 1.942 -1.893
H12 1.519 -2.305 -1.308
C13 -0.829 1.887 -0.355
H14 -1.656 -1.407 2.841
H15 -4.288 1.967 2.676
C16 1.962 0.359 -4.140
C17 2.180 -2.220 1.225
C18 -3.426 1.436 2.300
H19 1.656 0.241 -5.169
C20 2.296 -1.549 -1.180
C21 2.698 -1.465 0.259
C22 -3.823 -0.329 3.955
C23 -3.058 0.217 2.873
H24 2.770 1.051 -3.937
O25 0.662 0.125 -0.901
H26 1.417 -2.956 1.010
C27 0.168 1.371 -1.089
H28 2.556 0.547 -1.608
C29 -1.202 0.054 1.340
H30 3.149 -1.846 -1.795
C31 -1.941 -0.467 2.390
C32 -2.680 1.952 1.256

Bonds of each atom but hydrogen, with their lengths:
C1: C7 1.496, H10 1.085, C16 1.331
C2: C13 1.459, C29 1.404, C32 1.402
N5: C22 1.159
C7: C1 1.496, C20 1.521, O25 1.435, H28 1.095
C13: C2 1.459, H9 1.082, C27 1.341
C16: C1 1.331, H19 1.080, H24 1.083
C17: H3 1.080, C21 1.331, H26 1.082
C18: H15 1.080, C23 1.396, C32 1.383
C20: C7 1.521, H12 1.092, C21 1.496, H30 1.093
C21: H6 1.085, C17 1.331, C20 1.496
C22: N5 1.159, C23 1.433
C23: C18 1.396, C22 1.433, C31 1.396
O25: C7 1.435, C27 1.353
C27: H11 1.083, C13 1.341, O25 1.353
C29: C2 1.404, H8 1.079, C31 1.386
C31: H14 1.081, C23 1.396, C29 1.386
C32: C2 1.402, H4 1.082, C18 1.383

Double bonds: C1=C16, C13=C27, C17=C21
Triple bond: N5#C22
Aromatic bonds: C2:C29, C2:C32, C18:C23, C18:C32, C23:C31, C29:C31

C7 [C@@H]: H28, C1, O25 clockwise seen from C20
C27=C13 Z: O25 and C2 on the same side

SMILES: C=CC[C@@H](C=C)O/C=C\c1ccc(C#N)cc1

Atoms in the order of the SMILES: C17, C21, C20, C7, C1, C16, O25, C27, C13, C2, C32, C18, C23, C22, N5, C31, C29

atom x y z
H1 -4.233 0.062 1.508
S2 -0.505 -1.769 -1.328
N3 -1.031 0.126 0.476
H4 2.012 -1.151 -1.677
H5 -2.647 -1.086 0.011
H6 3.574 1.132 -0.288
H7 4.221 -0.069 -1.540
H8 -2.906 1.237 2.038
N9 1.101 0.093 -0.292
C10 -3.210 0.391 1.436
C11 2.211 -0.310 -1.029
H12 1.234 0.873 0.331
C13 -2.366 -0.242 0.621
H14 -0.717 0.906 1.031
C15 -0.135 -0.482 -0.355
C16 3.398 0.289 -0.943

Bonds of each atom but hydrogen, with their lengths:
S2: C15 1.655
N3: C13 1.392, H14 1.007, C15 1.365
N9: C11 1.392, H12 1.007, C15 1.365
C10: H1 1.077, H8 1.082, C13 1.333
C11: H4 1.080, N9 1.392, C16 1.332
C13: N3 1.392, H5 1.079, C10 1.333
C15: S2 1.655, N3 1.365, N9 1.365
C16: H6 1.082, H7 1.078, C11 1.332

Double bonds: S2=C15, C10=C13, C11=C16

SMILES: C=CNC(=S)NC=C

Atoms in the order of the SMILES: C16, C11, N9, C15, S2, N3, C13, C10